# Conformers of CC(C)(C)c1nc(CNc2ccccc2)cc2ccccc12 (computed, isolated molecules, atoms numbered as in the SMILES, hydrogens last, ±0.004 eV)

conformer,shape,ΔE (eV)
1,C1-C2-C5-N6 -118°; N6-C7-C8-N9 37°; C7-C8-N9-C10 -169°; C8-N9-C10-C11 -21°; hydrogen bond N9-H···N6 2.19 Å,0.000
2,C1-C2-C5-N6 118°; N6-C7-C8-N9 -174°; C7-C8-N9-C10 86°; C8-N9-C10-C11 162°,0.003
3,C1-C2-C5-N6 -119°; N6-C7-C8-N9 174°; C7-C8-N9-C10 -66°; C8-N9-C10-C11 166°,0.017